Computed conformers (isolated molecules, atoms numbered as in the SMILES, hydrogens last, from a machine-learned potential, ±0.004 eV)

C=CC[C@@H](C#CC)C=O:

conformer	shape	relative energy (eV)
1	C1-C2-C3-C4 119°; C2-C3-C4-C5 63°; C3-C4-C8-O9 6°	0.000
2	C1-C2-C3-C4 -115°; C2-C3-C4-C5 169°; C3-C4-C8-O9 -2°	0.012
3	C1-C2-C3-C4 -118°; C2-C3-C4-C5 65°; C3-C4-C8-O9 10°	0.015
4	C1-C2-C3-C4 -119°; C2-C3-C4-C5 -60°; C3-C4-C8-O9 90°	0.026
5	C1-C2-C3-C4 119°; C2-C3-C4-C5 177°; C3-C4-C8-O9 117°	0.029

C#CNC(=O)[C@@H]1CC[C@@](O)(COC)C[C@@H](C)C1:

conformer	shape	relative energy (eV)
1	C2-N3-C4-O5 176°; N3-C4-C6-C7 -77°; C8-C9-O10-H25 -168°; C8-C9-C11-O12 62°; C9-C11-O12-C13 -179°	0.000
2	C2-N3-C4-O5 -178°; N3-C4-C6-C7 61°; C8-C9-O10-H25 161°; C8-C9-C11-O12 -169°; C9-C11-O12-C13 173°; hydrogen bond O10-H···O12 2.18 Å	0.007
3	C2-N3-C4-O5 -178°; N3-C4-C6-C7 60°; C8-C9-O10-H25 73°; C8-C9-C11-O12 -61°; C9-C11-O12-C13 -173°; hydrogen bond O10-H···O12 2.22 Å	0.009
4	C2-N3-C4-O5 -2°; N3-C4-C6-C7 -66°; C8-C9-O10-H25 165°; C8-C9-C11-O12 -173°; C9-C11-O12-C13 175°; hydrogen bond O10-H···O12 2.25 Å	0.027
5	C2-N3-C4-O5 179°; N3-C4-C6-C7 -154°; C8-C9-O10-H25 164°; C8-C9-C11-O12 -176°; C9-C11-O12-C13 173°; hydrogen bond O10-H···O12 2.29 Å	0.032

C#CNC(=O)[C@@H]1CC[C@](O)(COC)C[C@H](C)C1:

conformer	shape	relative energy (eV)
1	C2-N3-C4-O5 -179°; N3-C4-C6-C7 -153°; C8-C9-O10-H25 -165°; C8-C9-C11-O12 175°; C9-C11-O12-C13 -176°; hydrogen bond O10-H···O12 2.28 Å	0.000
2	C2-N3-C4-O5 2°; N3-C4-C6-C7 -141°; C8-C9-O10-H25 -77°; C8-C9-C11-O12 66°; C9-C11-O12-C13 175°; hydrogen bond O10-H···O12 2.17 Å	0.090
3	C2-N3-C4-O5 -3°; N3-C4-C6-C7 -80°; C8-C9-O10-H25 -80°; C8-C9-C11-O12 68°; C9-C11-O12-C13 175°; hydrogen bond O10-H···O12 2.13 Å	0.096
4	C2-N3-C4-O5 178°; N3-C4-C6-C7 67°; C8-C9-O10-H25 -163°; C8-C9-C11-O12 174°; C9-C11-O12-C13 -175°; hydrogen bond O10-H···O12 2.22 Å	0.114
5	C2-N3-C4-O5 179°; N3-C4-C6-C7 -158°; C8-C9-O10-H25 -54°; C8-C9-C11-O12 -57°; C9-C11-O12-C13 -180°	0.119

COC(=O)c1cnc[nH]1:

conformer	shape	relative energy (eV)
1	C1-O2-C3-O4 0°; O2-C3-C5-C6 0°	0.000
2	C1-O2-C3-O4 0°; O2-C3-C5-C6 -180°	0.057